A relaxed molecule, calculated positions (Å). Atoms in the order of the SMILES, hydrogens last

CC(=O)/C=C/OCc1ccncc1:

{"atoms": ["C", "C", "O", "C", "C", "O", "C", "C", "C", "C", "N", "C", "C", "H", "H", "H", "H", "H", "H", "H", "H", "H", "H", "H"],
 "positions": [[-1.865, -2.977, -0.535], [-2.216, -1.6, -1.033], [-3.349, -1.311, -1.368], [-1.099, -0.631, -1.077], [-1.355, 0.628, -1.455], [-0.495, 1.654, -1.561], [0.871, 1.376, -1.289], [1.161, 1.181, 0.176], [0.366, 1.752, 1.162], [0.71, 1.555, 2.494], [1.768, 0.847, 2.896], [2.526, 0.307, 1.938], [2.265, 0.44, 0.581], [-2.746, -3.611, -0.546], [-1.466, -2.912, 0.479], [-1.087, -3.413, -1.161], [-0.118, -0.964, -0.771], [-2.361, 0.923, -1.719], [1.192, 0.502, -1.86], [1.41, 2.245, -1.66], [-0.509, 2.33, 0.901], [0.102, 1.985, 3.279], [3.381, -0.266, 2.275], [2.914, -0.034, -0.145]]}

Bonds of each atom but hydrogen, with their lengths:
C1: C2 1.506, H14 1.085, H15 1.092, H16 1.090
C2: C1 1.506, O3 1.216, C4 1.479
O3: C2 1.216
C4: C2 1.479, C5 1.339, H17 1.080
C5: C4 1.339, O6 1.343, H18 1.081
O6: C5 1.343, C7 1.420
C7: O6 1.420, C8 1.506, H19 1.092, H20 1.088
C8: C7 1.506, C9 1.389, C13 1.390
C9: C8 1.389, C10 1.390, H21 1.081
C10: C9 1.390, N11 1.335, H22 1.082
N11: C10 1.335, C12 1.336
C12: N11 1.336, C13 1.388, H23 1.083
C13: C8 1.390, C12 1.388, H24 1.083

Angles: C1–C2–O3 122°, C1–C2–C4 116°, O3–C2–C4 123°, C2–C4–C5 119°, C4–C5–O6 128°, C5–O6–C7 117°, O6–C7–C8 113°, C7–C8–C9 122°, C7–C8–C13 120°, C9–C8–C13 118°, C8–C9–C10 119°, C9–C10–N11 124°, C10–N11–C12 117°, N11–C12–C13 124°, C8–C13–C12 119°

C4=C5 E: C2 and O6 on opposite sides